Reaction enthalpies from bond strengths, calculated (gas phase, 298.15 K, bond dissociation enthalpies in kcal/mol, ±0.6 kcal/mol):

C=C(C#CC)C1CC1 + hydrogen ([H][H]) → C=CC#CC + cyclopropane (C1CC1); broken C-C in C=C(C#CC)C1CC1 99.8, H-H in hydrogen ([H][H]) 104.1; formed C-H in C=CC#CC 100.5, C-H in cyclopropane (C1CC1) 108.7; ΔH 203.9 - 209.2 = -5.3 kcal/mol

N#Cc1ccc(CC(O)CO)cc1 + water (O) → N#Cc1ccc(C(O)C(O)CO)cc1 + hydrogen ([H][H]); broken C-H in N#Cc1ccc(CC(O)CO)cc1 89.0, O-H in water (O) 118.6; formed C-O in N#Cc1ccc(C(O)C(O)CO)cc1 86.1, H-H in hydrogen ([H][H]) 104.1; ΔH 207.6 - 190.2 = 17.4 kcal/mol

COc1cccc2cc(CO)[nH]c12 + hydrogen bromide (Br) → bromomethane (CBr) + OCc1cc2cccc(O)c2[nH]1; broken C-O in COc1cccc2cc(CO)[nH]c12 58.1, Br-H in hydrogen bromide (Br) 87.2; formed C-Br in bromomethane (CBr) 70.2, O-H in OCc1cc2cccc(O)c2[nH]1 80.3; ΔH 145.3 - 150.5 = -5.2 kcal/mol